## Conformers, calculated (gas phase, atoms numbered as in the SMILES, hydrogens last, ±0.4 kJ/mol)

### CC(=O)/C(CC(N)=O)=N\O

conformer	shape	relative energy (kJ/mol)
1	C1-C2-C4-C5 137°; C2-C4-C5-C6 -61°; C4-C5-C6-N7 178°; C5-C6-N7-H16 -174°; C4-N9-O10-H18 -180°	0.0
2	C1-C2-C4-C5 110°; C2-C4-C5-C6 87°; C4-C5-C6-N7 -30°; C5-C6-N7-H16 -9°; C4-N9-O10-H18 -179°; hydrogen bond N7-H···O3 1.96 Å	4.0

### CO[C@@H]1N[C@@H]1/C(Br)=C\[C@H]1[C@@H]2[C@@H](CN[C@@H]1Cl)C[C@H]2C(F)(F)F

conformer	shape	relative energy (kJ/mol)
1	C1-O2-C3-N4 162°; N4-C5-C6-Br7 -164°; C6-C8-C9-C10 154°; C16-C17-C18-F19 171°; C8 on C9 axial; C17 on C10 equatorial; C16 on C11 equatorial; Cl15 on C14 axial	0.0
2	C1-O2-C3-N4 -90°; N4-C5-C6-Br7 9°; C6-C8-C9-C10 99°; C16-C17-C18-F19 44°; C8 on C9 axial; C17 on C10 equatorial; C16 on C11 equatorial; Cl15 on C14 axial	0.2
3	C1-O2-C3-N4 -86°; N4-C5-C6-Br7 45°; C6-C8-C9-C10 143°; C16-C17-C18-F19 -67°; C8 on C9 axial; C17 on C10 equatorial; C16 on C11 equatorial; Cl15 on C14 axial	7.2
4	C1-O2-C3-N4 -88°; N4-C5-C6-Br7 39°; C6-C8-C9-C10 141°; C16-C17-C18-F19 -67°; C8 on C9 axial; C17 on C10 equatorial; C16 on C11 equatorial; Cl15 on C14 axial	7.5
5	C1-O2-C3-N4 -176°; N4-C5-C6-Br7 -137°; C6-C8-C9-C10 107°; C16-C17-C18-F19 172°; C8 on C9 axial; C17 on C10 equatorial; C16 on C11 equatorial; Cl15 on C14 axial	11.8

### CO[C@@H]1N[C@@H]1/C(Br)=C\[C@H]1[C@@H]2[C@@H](CN[C@H]1Cl)C[C@H]2C(F)(F)F

conformer	shape	relative energy (kJ/mol)
1	C1-O2-C3-N4 -86°; N4-C5-C6-Br7 9°; C6-C8-C9-C10 97°; C16-C17-C18-F19 -75°; C8 on C9 axial; C17 on C10 equatorial; C16 on C11 equatorial; Cl15 on C14 equatorial	0.0
2	C1-O2-C3-N4 -87°; N4-C5-C6-Br7 9°; C6-C8-C9-C10 98°; C16-C17-C18-F19 45°; C8 on C9 axial; C17 on C10 equatorial; C16 on C11 equatorial; Cl15 on C14 equatorial	5.2
3	C1-O2-C3-N4 -83°; N4-C5-C6-Br7 51°; C6-C8-C9-C10 134°; C16-C17-C18-F19 -180°	7.3
4	C1-O2-C3-N4 -177°; N4-C5-C6-Br7 -135°; C6-C8-C9-C10 114°; C16-C17-C18-F19 51°; C8 on C9 axial; C17 on C10 equatorial; C16 on C11 equatorial; Cl15 on C14 equatorial	8.5
5	C1-O2-C3-N4 -177°; N4-C5-C6-Br7 -138°; C6-C8-C9-C10 118°; C16-C17-C18-F19 50°	11.1

### CO[C@@H]1N[C@@H]1/C(Br)=C\[C@H]1[C@H]2[C@H](CN[C@@H]1Cl)C[C@@H]2C(F)(F)F

conformer	shape	relative energy (kJ/mol)
1	C1-O2-C3-N4 -76°; N4-C5-C6-Br7 177°; C6-C8-C9-C10 99°; C16-C17-C18-F19 -54°	0.0
2	C1-O2-C3-N4 -69°; N4-C5-C6-Br7 55°; C6-C8-C9-C10 133°; C16-C17-C18-F19 70°	1.4
3	C1-O2-C3-N4 -81°; N4-C5-C6-Br7 -173°; C6-C8-C9-C10 132°; C16-C17-C18-F19 67°	2.1
4	C1-O2-C3-N4 -81°; N4-C5-C6-Br7 48°; C6-C8-C9-C10 134°; C16-C17-C18-F19 -51°	5.9

### CS(=O)(=O)[C@@H]1CCN(Cc2ccccc2)c2cnsc2S1

conformer	shape	relative energy (kJ/mol)
1	C1-S2-C5-C6 -169°; C7-N8-C9-C10 66°; N8-C9-C10-C11 50°	0.0
2	C1-S2-C5-C6 -168°; C7-N8-C9-C10 -73°; N8-C9-C10-C11 -8°	1.3
3	C1-S2-C5-C6 -168°; C7-N8-C9-C10 -77°; N8-C9-C10-C11 1°	1.4
4	C1-S2-C5-C6 -169°; C7-N8-C9-C10 144°; N8-C9-C10-C11 142°	2.6
5	C1-S2-C5-C6 -167°; C7-N8-C9-C10 -164°; N8-C9-C10-C11 65°	6.8

### CC(=O)[C@@H]1CCCCN[C@@H]1OC(F)(F)F

conformer	shape	relative energy (kJ/mol)
1	C1-C2-C4-C5 20°; N9-C10-O11-C12 86°; C10-O11-C12-F13 63°	0.0
2	C1-C2-C4-C5 -129°; N9-C10-O11-C12 92°; C10-O11-C12-F13 -174°	0.2
3	C1-C2-C4-C5 -121°; N9-C10-O11-C12 55°; C10-O11-C12-F13 36°; hydrogen bond N9-H···O3 2.10 Å	2.0
4	C1-C2-C4-C5 18°; N9-C10-O11-C12 90°; C10-O11-C12-F13 65°	2.1
5	C1-C2-C4-C5 174°; N9-C10-O11-C12 127°; C10-O11-C12-F13 60°	11.6